## Geometry and vibrations, calculated (isolated molecules, Å, at the energy minimum)

### C=C[C@@H](Br)C[C@@H](C=C)[S@](C)=O, C8H13BrOS

Frequencies (harmonic, cm-1): 30, 49, 56, 78, 104, 106, 191, 206, 236, 243, 264, 284, 318, 342, 354, 390, 452, 494, 584, 616, 698, 712, 760, 922, 935, 950, 952, 955, 960, 975, 1013, 1021, 1064, 1097, 1109, 1138, 1162, 1187, 1232, 1261, 1285, 1322, 1324, 1332, 1339, 1395, 1458, 1463, 1465, 1472, 1475, 1687, 1687, 3019, 3046, 3066, 3077, 3144, 3145, 3150, 3153, 3154, 3162, 3163, 3240, 3244
Zero-point energy: 121.5 kcal/mol
Entropy at 298.15 K (vibrations below 60 cm^-1 counted as 60): 497.7 J/(mol K)
Rotational constants (GHz): 0.876, 0.444, 0.369

24
C=C[C@@H](Br)C[C@@H](C=C)[S@](C)=O
Br -2.5883 -1.1380 -0.3759
H 1.2298 2.2383 -1.1407
H -1.2305 1.4863 -0.0945
C 0.7750 1.2502 -2.9319
H 1.8197 -2.1313 -1.3877
H -2.8860 0.1588 4.1109
C -1.4274 -0.3391 1.0109
H 1.0788 2.0720 -3.5637
C -2.2631 -0.2672 3.3383
H -0.8115 -1.1610 1.3603
C 0.4214 0.2439 -0.6768
S 1.9022 -0.3796 0.2080
C -2.3003 0.1940 2.0893
H -2.9636 1.0076 1.8177
O 1.4394 -1.3428 1.2408
C 2.5529 -1.3653 -1.1407
H -1.6054 -1.0811 3.6124
H 0.3922 0.3612 -3.4162
C -0.5758 0.7471 0.3708
H 2.7636 -0.7250 -1.9942
H 3.4682 -1.8250 -0.7775
C 0.8518 1.3331 -1.6042
H -0.0380 1.2557 1.1779
H -0.0052 -0.5929 -1.2332

### C=C[C@@H](Br)C[C@H](C=C)[S@@](C)=O, C8H13BrOS

Frequencies (harmonic, cm-1): 32, 49, 67, 73, 86, 109, 177, 205, 229, 241, 264, 287, 317, 339, 355, 404, 449, 490, 591, 628, 698, 713, 819, 871, 942, 945, 952, 954, 959, 970, 1014, 1022, 1057, 1101, 1115, 1133, 1157, 1202, 1223, 1255, 1287, 1321, 1323, 1331, 1348, 1385, 1456, 1462, 1463, 1472, 1482, 1685, 1688, 3018, 3045, 3069, 3096, 3115, 3139, 3148, 3148, 3152, 3161, 3167, 3240, 3244
Zero-point energy: 121.4 kcal/mol
Entropy at 298.15 K (vibrations below 60 cm^-1 counted as 60): 499.6 J/(mol K)
Rotational constants (GHz): 0.972, 0.379, 0.362

24
C=C[C@@H](Br)C[C@H](C=C)[S@@](C)=O
H -0.9752 1.3353 3.2094
H -0.4122 -0.5388 -1.8666
Br -1.9938 -1.8812 -0.5267
H 0.3948 2.2797 3.8534
C -0.1271 1.6004 -0.2319
H 0.7300 -1.5730 0.7841
S 1.0713 0.8645 2.1060
C 0.7395 -2.5267 -3.0902
C -1.2768 2.1986 -0.5446
H 1.2340 -3.3800 -3.5297
H 0.6930 -3.3231 -1.1436
O 1.1992 -0.3611 2.9310
H -0.3621 2.7678 2.3111
H -2.2153 1.8587 -0.1267
H -1.3068 3.0312 -1.2325
C 0.5986 -0.7922 0.0343
H 1.5919 -0.5356 -0.3501
C -0.0201 0.4357 0.6946
C 0.4457 -2.4905 -1.7916
C -0.2043 -1.3219 -1.1416
H 0.4860 -1.7032 -3.7448
C -0.0995 1.9284 2.9516
H -0.9915 0.1786 1.1213
H 0.8005 1.9485 -0.6762